**Calculated enthalpies of isomers of C16H28N4O4 (isolated molecules, 298.15 K, ±4 kJ/mol)**

isomer,ΔH relative to the lowest isomer listed (kJ/mol)
CO[C@@H]1C[C@@H]2CNCO[C@@]21C(=O)N[C@]12CCC[C@H]1[C@H](NO)CCN2,0
CN[C@@H]1N[C@@H]2[C@H]3[C@@](NC(C)=O)([C@]2(CO)[C@@H]1N(C)C)[C@]3(OC)C(C)=O,58
CN(COc1nnno1)[C@@H]1CCC[C@@H]2OC[C@@H](CCO)CC[C@@H]2C1,60